Heats of reaction, computed (isolated molecules, 298.15 K, from a machine-learned potential, ±0.03 eV)

| reaction | ΔH (eV) | Gibbs energy of reaction (eV) | log10 K |
| --- | --- | --- | --- |
| CC(=O)SCC=O + CN (methylamine) = CN=CCSC(C)=O + O (water) | -0.256 | -0.190 | 3.2 |
| CC(=O)SCC=O + [H][H] (hydrogen) = CC(=O)SCCO | -0.837 | -0.414 | 7.0 |
| CC(=O)SCC=O + OO (hydrogen peroxide) = CC(=O)S(=O)CC=O + O (water) | -1.760 | -1.666 | 28.2 |
| N#Cc1ccc(CO)s1 + C (methane) = CO (methanol) + Cc1ccc(C#N)s1 | 0.167 | 0.071 | -1.2 |
| N#Cc1ccc(CO)s1 + ClCl (chlorine) = N#Cc1ccc(C(O)Cl)s1 + Cl (hydrogen chloride) | -1.337 | -1.299 | 22.0 |
| N#Cc1ccc(CO)s1 + O[N+](=O)[O-] (nitric acid) = N#Cc1cc([N+](=O)[O-])c(CO)s1 + O (water) | -1.193 | -1.100 | 18.6 |
| N#Cc1ccc(CO)s1 + O (water) = NC(=O)c1ccc(CO)s1 | -0.832 | -0.353 | 6.0 |
| Cc1cnnc(N)c1 + ClCl (chlorine) = Nc1cc(CCl)cnn1 + Cl (hydrogen chloride) | -1.100 | -1.065 | 18.0 |
| Cc1cnnc(N)c1 + ClCl (chlorine) = Cc1cc(N)nnc1Cl + Cl (hydrogen chloride) | -1.297 | -1.250 | 21.1 |
| Cc1cnnc(N)c1 + ClCl (chlorine) = Cc1cnnc(N)c1Cl + Cl (hydrogen chloride) | -1.318 | -1.274 | 21.5 |
| Cc1cnnc(N)c1 + O[N+](=O)[O-] (nitric acid) = Cc1cnnc(N)c1[N+](=O)[O-] + O (water) | -1.160 | -1.063 | 18.0 |